## Calculated reaction thermochemistry (isolated molecules, 298.15 K, ±0.02 to 0.06 eV)

reaction                                                                                                                            type                                             ΔH (eV)  Gibbs energy of reaction (eV)
CC(CCN(C)C)S(C)(=O)=O + methane (C) -> CCCN(C)C + CCS(C)(=O)=O                                                                      exchange of groups with methane                  0.250    0.119
CC(CCN(C)C)S(C)(=O)=O + chlorine (ClCl) -> CC(CCN(C)C)S(=O)(=O)CCl + hydrogen chloride (Cl)                                         chlorination of a saturated carbon               -0.974   -0.934
CC(CCN(C)C)S(C)(=O)=O + chlorine (ClCl) -> CN(C)CCC(CCl)S(C)(=O)=O + hydrogen chloride (Cl)                                         chlorination of a saturated carbon               -1.211   -1.166
CS(=O)(=O)C1CC(C(F)(F)F)CCC1=O + chlorine (ClCl) -> CS(=O)(=O)C1CC(Cl)(C(F)(F)F)CCC1=O + hydrogen chloride (Cl)                     chlorination of a saturated carbon               -1.068   -1.020
CS(=O)(=O)C1CC(C(F)(F)F)CCC1=O + chlorine (ClCl) -> O=C1CCC(C(F)(F)F)CC1S(=O)(=O)CCl + hydrogen chloride (Cl)                       chlorination of a saturated carbon               -0.900   -0.866
CS(=O)(=O)C1CC(C(F)(F)F)CCC1=O + hydrogen ([H][H]) -> CS(=O)(=O)C1CC(C(F)(F)F)CCC1O                                                 hydrogenation of the C=O bond                    -0.787   -0.387
CS(=O)(=O)C1CC(C(F)(F)F)CCC1=O + methane (C) -> CC1CCC(=O)C(S(C)(=O)=O)C1 + fluoroform (FC(F)F)                                     exchange of groups with methane                  0.339    0.259
C#CCC(C)(C)C=C + hydrogen ([H][H]) -> C#CCC(C)(C)CC                                                                                 hydrogenation of the C=C bond                    -1.316   -0.944
C#CCC(C)(C)C=C + 1,3-butadiene (C=CC=C) -> C#CCC(C)(C)C1CC=CCC1                                                                     Diels-Alder reaction with 1,3-butadiene          -1.653   -0.998
C#CCC(C)(C)C=C + hydrogen bromide (Br) -> C#CCC(C)(C)CCBr                                                                           addition of hydrogen bromide to the C=C bond     -0.734   -0.277
C#CCC(C)(C)C=C + water (O) -> C#CCC(C)(C)C(C)O                                                                                      addition of water to the C=C bond                -0.537   -0.039
CP(C)CC(=S)OCB(O)O + methane (C) -> CCP(C)C + OB(O)COC=S                                                                            exchange of groups with methane                  0.475    0.334
CP(C)CC(=S)OCB(O)O + methane (C) -> CC(=S)OCB(O)O + CP(C)C                                                                          exchange of groups with methane                  0.152    0.029
CP(C)CC(=S)OCB(O)O + chlorine (ClCl) -> CP(CCl)CC(=S)OCB(O)O + hydrogen chloride (Cl)                                               chlorination of a saturated carbon               -1.138   -1.117
CP(C)CC(=S)OCB(O)O + chlorine (ClCl) -> CP(C)C(Cl)C(=S)OCB(O)O + hydrogen chloride (Cl)                                             chlorination of a saturated carbon               -1.117   -1.087
CCCC(C)CCN + chlorine (ClCl) -> CCCC(C)CC(N)Cl + hydrogen chloride (Cl)                                                             chlorination of a saturated carbon               -1.612   -1.567
CCCC(C)CCN + methane (C) -> ethane (CC) + CCCCCCN                                                                                   exchange of groups with methane                  0.147    0.100
CCCC(C)CCN + chlorine (ClCl) -> CCCC(CCl)CCN + hydrogen chloride (Cl)                                                               chlorination of a saturated carbon               -1.279   -1.233
c1cc2nnc3c(c2o1)CC(SCCCC1CCCCCC1)CC3 + chlorine (ClCl) -> ClC(CCC1CCCCCC1)SC1CCc2nnc3ccoc3c2C1 + hydrogen chloride (Cl)             chlorination of a saturated carbon               -1.304   -1.288
c1cc2nnc3c(c2o1)CC(SCCCC1CCCCCC1)CC3 + methane (C) -> CC1CCCCCC1 + CCCSC1CCc2nnc3ccoc3c2C1                                          exchange of groups with methane                  0.137    -0.048
c1cc2nnc3c(c2o1)CC(SCCCC1CCCCCC1)CC3 + methane (C) -> CCC1CCCCCC1 + CCSC1CCc2nnc3ccoc3c2C1                                          exchange of groups with methane                  0.167    -0.031
c1cc2nnc3c(c2o1)CC(SCCCC1CCCCCC1)CC3 + nitric acid (O[N+](=O)[O-]) -> O=[N+]([O-])c1cc2nnc3c(c2o1)CC(SCCCC1CCCCCC1)CC3 + water (O)  nitration of the aromatic ring with nitric acid  -0.975   -0.919
C=CN1CC(C(C)C)CC1=O + bromine (BrBr) -> CC(C)C1CC(=O)N(C(Br)CBr)C1                                                                  addition of bromine to the C=C bond              -1.156   -0.654
C=CN1CC(C(C)C)CC1=O + hydrogen bromide (Br) -> CC(C)C1CC(=O)N(CCBr)C1                                                               addition of hydrogen bromide to the C=C bond     -0.551   -0.082
C=CN1CC(C(C)C)CC1=O + hydrogen bromide (Br) -> CC(C)C1CC(=O)N(C(C)Br)C1                                                             addition of hydrogen bromide to the C=C bond     -0.720   -0.251
C=CN1CC(C(C)C)CC1=O + chlorine (ClCl) -> C=CN1CC(C(C)CCl)CC1=O + hydrogen chloride (Cl)                                             chlorination of a saturated carbon               -1.230   -1.198
COc1ccc2nc(-c3ccccc3)[nH]c2c1 + chlorine (ClCl) -> ClCOc1ccc2nc(-c3ccccc3)[nH]c2c1 + hydrogen chloride (Cl)                         chlorination of a saturated carbon               -1.322   -1.289
COc1ccc2nc(-c3ccccc3)[nH]c2c1 + chlorine (ClCl) -> COc1ccc2nc(-c3cccc(Cl)c3)[nH]c2c1 + hydrogen chloride (Cl)                       chlorination of the aromatic ring                -1.270   -1.242
COc1ccc2nc(-c3ccccc3)[nH]c2c1 + chlorine (ClCl) -> COc1cc2[nH]c(-c3ccccc3)nc2cc1Cl + hydrogen chloride (Cl)                         chlorination of the aromatic ring                -1.172   -1.145
COc1ccc2nc(-c3ccccc3)[nH]c2c1 + nitric acid (O[N+](=O)[O-]) -> COc1ccc2nc(-c3ccccc3)[nH]c2c1[N+](=O)[O-] + water (O)                nitration of the aromatic ring with nitric acid  -1.207   -1.125